# Enthalpies of homolysis (computed, gas phase, 298.15 K, some bonds left out, ±1.9 kJ/mol)

## Nc1ccccc1

| bond | radicals formed | enthalpy of homolysis (kJ/mol) |
| --- | --- | --- |
| C-H | Nc1cc[c]cc1 + [H] | 475.5 |
| C-H | Nc1[c]cccc1 + [H] | 473.4 |
| C-H | Nc1c[c]ccc1 + [H] | 470.3 |
| C-N | [NH2] + [c]1ccccc1 | 434.9 |
| N-H | [NH]c1ccccc1 + [H] | 380.2 |

## N#Cc1cocc1Cl

| bond | radicals formed | enthalpy of homolysis (kJ/mol) |
| --- | --- | --- |
| C-C | [C]#N + Clc1[c]coc1 | 585.6 |
| C-H | N#Cc1co[c]c1Cl + [H] | 512.7 |
| C-H | N#Cc1[c]occ1Cl + [H] | 507.5 |
| C-Cl | N#Cc1[c]coc1 + [Cl] | 421.2 |

## O=NC(CF)CC(=O)O

| bond | radicals formed | enthalpy of homolysis (kJ/mol) |
| --- | --- | --- |
| O-H | [O]C(=O)CC(CF)N=O + [H] | 456.7 |
| C-O | O=[C]CC(CF)N=O + [OH] | 454.7 |
| C-H | O=NC([CH]F)CC(=O)O + [H] | 408.8 |
| C-H | O=NC([CH]C(=O)O)CF + [H] | 396.7 |
| C-H | O=N[C](CF)CC(=O)O + [H] | 288.2 |
| C-C | O=N[CH]CC(=O)O + [CH2]F | 250.7 |
| C-C | O=N[CH]CF + [CH2]C(=O)O | 233.8 |
| C-N | [N]=O + O=C(O)C[CH]CF | 158.4 |

## CN=CC[Si](C)(C)C

| bond | radicals formed | enthalpy of homolysis (kJ/mol) |
| --- | --- | --- |
| C-H | [CH2][Si](C)(C)CC=NC + [H] | 423.7 |
| C-H | CN=[C]C[Si](C)(C)C + [H] | 401.6 |
| C-Si | CN=CC[Si](C)C + [CH3] | 387.9 |
| C-C | [CH]=NC + [CH2][Si](C)(C)C | 373.9 |
| C-H | CN=C[CH][Si](C)(C)C + [H] | 370.4 |
| C-H | [CH2]N=CC[Si](C)(C)C + [H] | 370.0 |
| C-Si | [CH2]C=NC + C[Si](C)C | 339.9 |
| C-N | [CH3] + C[Si](C)(C)CC=[N] | 310.4 |

## C=C(C)C1CCO1

| bond | radicals formed | enthalpy of homolysis (kJ/mol) |
| --- | --- | --- |
| C-H | [CH]=C(C)C1CCO1 + [H] | 470.2 |
| C-H | C=C(C)C1[CH]CO1 + [H] | 426.9 |
| C-C | C=[C]C1CCO1 + [CH3] | 421.5 |
| C-C | C=[C]C + [CH]1CCO1 | 405.2 |
| C-H | C=C(C)C1C[CH]O1 + [H] | 399.6 |
| C-H | [CH2]C(=C)C1CCO1 + [H] | 372.5 |
| C-H | C=C(C)[C]1CCO1 + [H] | 339.6 |

## C=CC(N=C=O)S(C)=O

| bond | radicals formed | enthalpy of homolysis (kJ/mol) |
| --- | --- | --- |
| C-H | [CH]=CC(N=C=O)S(C)=O + [H] | 470.1 |
| C-H | C=[C]C(N=C=O)S(C)=O + [H] | 463.1 |
| C-H | [CH2]S(=O)C(C=C)N=C=O + [H] | 430.8 |
| C-C | [CH]=C + CS(=O)[CH]N=C=O | 392.8 |
| C-H | C=C[C](N=C=O)S(C)=O + [H] | 334.0 |
| C-N | C=C[CH]S(C)=O + [N]=C=O | 327.1 |
| C-S | C=CC(N=C=O)[S]=O + [CH3] | 238.2 |
| C-S | C=C[CH]N=C=O + C[S]=O | 150.4 |